Computed conformers (isolated molecules, atoms numbered as in the SMILES, hydrogens last, ±0.4 kJ/mol)

O=C(Oc1csnn1)[C@@H]1CC[C@@H](S(=O)(=O)Nc2nn[nH]n2)C1

| conformer | shape | energy above the lowest (kJ/mol) |
| --- | --- | --- |
| 1 | O1-C2-O3-C4 -1°; C2-O3-C4-C5 -1°; O1-C2-C9-C10 95°; C11-C12-S13-O14 44°; C12-S13-N16-C17 -85° | 0.00 |
| 2 | O1-C2-O3-C4 -1°; C2-O3-C4-C5 3°; O1-C2-C9-C10 94°; C11-C12-S13-O14 -62°; C12-S13-N16-C17 84° | 1.97 |
| 3 | O1-C2-O3-C4 2°; C2-O3-C4-C5 8°; O1-C2-C9-C10 12°; C11-C12-S13-O14 46°; C12-S13-N16-C17 -84° | 3.27 |
| 4 | O1-C2-O3-C4 -2°; C2-O3-C4-C5 0°; O1-C2-C9-C10 99°; C11-C12-S13-O14 -69°; C12-S13-N16-C17 -102° | 7.07 |
| 5 | O1-C2-O3-C4 -3°; C2-O3-C4-C5 11°; O1-C2-C9-C10 103°; C11-C12-S13-O14 52°; C12-S13-N16-C17 103° | 8.16 |

O=C(Oc1csnn1)[C@@H]1CC[C@H](S(=O)(=O)Nc2nn[nH]n2)C1

| conformer | shape | energy above the lowest (kJ/mol) |
| --- | --- | --- |
| 1 | O1-C2-O3-C4 13°; C2-O3-C4-C5 -4°; O1-C2-C9-C10 -12°; C11-C12-S13-O14 -65°; C12-S13-N16-C17 107° | 0.00 |
| 2 | O1-C2-O3-C4 8°; C2-O3-C4-C5 -18°; O1-C2-C9-C10 -25°; C11-C12-S13-O14 -75°; C12-S13-N16-C17 102°; hydrogen bond N20-H···N8 2.27 Å | 2.29 |
| 3 | O1-C2-O3-C4 4°; C2-O3-C4-C5 71°; O1-C2-C9-C10 -9°; C11-C12-S13-O14 172°; C12-S13-N16-C17 83° | 12.50 |
| 4 | O1-C2-O3-C4 2°; C2-O3-C4-C5 -6°; O1-C2-C9-C10 4°; C11-C12-S13-O14 -66°; C12-S13-N16-C17 -82° | 20.03 |
| 5 | O1-C2-O3-C4 1°; C2-O3-C4-C5 -2°; O1-C2-C9-C10 10°; C11-C12-S13-O14 -66°; C12-S13-N16-C17 -83° | 20.89 |